Computed bond lengths and angles (gas phase, atoms numbered as in the SMILES, hydrogens last):

CC(O)(O)CCF

| bond | length (Å) |
| --- | --- |
| C1-C2 | 1.514 |
| C2-O3 | 1.416 |
| C2-O4 | 1.405 |
| C2-C5 | 1.526 |
| C5-C6 | 1.508 |
| C6-F7 | 1.403 |

| angle | value (degrees) |
| --- | --- |
| C1-C2-O3 | 110.9 |
| C1-C2-O4 | 106.0 |
| C1-C2-C5 | 111.8 |
| O3-C2-O4 | 110.4 |
| O3-C2-C5 | 105.6 |
| O4-C2-C5 | 112.1 |
| C2-C5-C6 | 113.9 |
| C5-C6-F7 | 110.1 |

C=C[C@@H](C[C@H](C=C)N(C)C)C(=C)C

| bond | length (Å) |
| --- | --- |
| C1=C2 | 1.333 |
| C2-C3 | 1.506 |
| C3-C4 | 1.527 |
| C4-C5 | 1.528 |
| C5-C6 | 1.506 |
| C6=C7 | 1.332 |
| C5-N8 | 1.470 |
| N8-C9 | 1.453 |
| N8-C10 | 1.451 |
| C3-C11 | 1.516 |
| C11=C12 | 1.335 |
| C11-C13 | 1.501 |

| angle | value (degrees) |
| --- | --- |
| C1-C2-C3 | 126.7 |
| C2-C3-C4 | 113.3 |
| C2-C3-C11 | 109.6 |
| C4-C3-C11 | 111.8 |
| C3-C4-C5 | 112.9 |
| C4-C5-C6 | 110.3 |
| C4-C5-N8 | 111.1 |
| C6-C5-N8 | 114.0 |
| C5-C6-C7 | 124.1 |
| C5-N8-C9 | 114.2 |
| C5-N8-C10 | 111.5 |
| C9-N8-C10 | 110.4 |
| C3-C11-C12 | 120.9 |
| C3-C11-C13 | 117.2 |